Computed bond dissociation enthalpies of COCC(Cl)CO (isolated molecules, 298.15 K, machine-learned potential, ±1.8 kJ/mol)

bond: radicals formed; bond dissociation enthalpy (kJ/mol)
C-O: [CH3] + [O]CC(Cl)CO; 350
C-O: C[O] + [CH2]C(Cl)CO; 355
C-C: [CH2]OC + OC[CH]Cl; 362
C-Cl: COC[CH]CO + [Cl]; 359
C-C: COC[CH]Cl + [CH2]O; 366
C-O: [CH2]C(Cl)COC + [OH]; 399
C-H: [CH2]OCC(Cl)CO + [H]; 405
C-H: CO[CH]C(Cl)CO + [H]; 390
C-H: COC[C](Cl)CO + [H]; 411
C-H: COCC(Cl)[CH]O + [H]; 387
O-H: COCC(Cl)C[O] + [H]; 447